Electron affinities of radicals (calculated, gas phase, 298.15 K, machine-learned potential, ±0.02 eV)

radical: anion, electron affinity (eV)
- CC(C)C(C)CC[S]: CC(C)C(C)CC[S-], 2.107